## Heart of single atoms of Si, Si20, calculated

Start (Å):
Si 0.05 2.37 -0.03
Si 1.03 4.23 0.01
Si 2.97 5.49 -0.05
Si 5.12 5.25 0.01
Si 6.86 3.87 -0.03
Si 7.46 1.78 0.10
Si 6.70 -0.37 -0.04
Si 5.45 -2.09 0.03
Si 3.64 -3.56 -0.02
Si 1.94 -5.19 0.01
Si 0.53 -6.91 0.07
Si -1.92 -5.07 0.02
Si -3.66 -3.69 0.01
Si -5.37 -2.04 0.03
Si -6.80 -0.37 -0.01
Si -7.25 1.76 0.05
Si -6.79 3.72 0.08
Si -5.17 5.20 0.10
Si -2.93 5.39 -0.01
Si -0.99 4.27 -0.04

Relaxed: Si20
Energy released: 2415 kJ/mol, ±2%

Relaxed positions (Å):
Si (1.24, -0.63, 0.86); Si (1.22, 1.80, 1.13); Si (0.58, 2.91, -1.12); Si (2.46, 3.59, 0.20); Si (3.68, 2.01, -0.95); Si (5.19, 0.55, -1.59); Si (3.06, -0.29, -1.27); Si (2.39, -2.36, -0.38); Si (0.87, 0.61, -1.28); Si (0.31, -1.60, -1.32); Si (-1.76, -2.63, -0.74); Si (-1.00, -1.52, 1.27); Si (-3.36, -0.98, 1.86); Si (-1.80, 0.84, 1.51); Si (-2.53, -0.46, -0.57); Si (-4.23, 0.97, 0.78); Si (-2.54, 1.86, -0.63); Si (-1.58, 3.99, -1.22); Si (-0.98, 3.18, 0.86); Si (-0.39, 2.20, 2.88)